Calculated positions (Å), molecules relaxed and distorted. Atoms in the order of the SMILES, hydrogens last

CC(C)CC(=C=O)B(O)O:

1.436 eV higher:
C1: at (1.080, 2.150, -0.843)
C2: at (0.079, 1.022, -0.517)
C3: at (-0.787, 0.737, -1.585)
C4: at (0.910, -0.225, -0.129)
C5: at (0.097, -1.377, 0.437)
C6: at (-0.334, -2.304, -0.370)
O7: at (-0.625, -3.326, -0.925)
B8: at (-0.475, -1.358, 1.964)
O9: at (-1.206, -2.242, 2.525)
O10: at (0.043, -0.317, 2.634)
H11: at (1.595, 1.841, -1.737)
H12: at (0.518, 3.129, -1.095)
H13: at (1.843, 2.402, 0.014)
H14: at (-0.451, 1.397, 0.394)
H15: at (-0.324, 0.503, -2.516)
H16: at (-1.565, -0.016, -1.335)
H17: at (-1.482, 1.745, -1.772)
H18: at (1.698, 0.059, 0.594)
H19: at (1.379, -0.542, -1.083)
H20: at (-1.526, -2.989, 1.869)
H21: at (-0.227, -0.414, 3.544)

Relaxed:
C1: at (1.055, 2.180, -0.843)
C2: at (0.101, 1.048, -0.484)
C3: at (-0.889, 0.799, -1.613)
C4: at (0.900, -0.214, -0.157)
C5: at (0.053, -1.336, 0.424)
C6: at (-0.316, -2.351, -0.327)
O7: at (-0.661, -3.268, -0.954)
B8: at (-0.406, -1.334, 1.899)
O9: at (-1.194, -2.283, 2.496)
O10: at (0.024, -0.294, 2.669)
H11: at (1.646, 1.916, -1.724)
H12: at (0.509, 3.094, -1.072)
H13: at (1.744, 2.391, -0.026)
H14: at (-0.452, 1.330, 0.416)
H15: at (-0.361, 0.525, -2.529)
H16: at (-1.582, -0.006, -1.368)
H17: at (-1.476, 1.694, -1.823)
H18: at (1.669, 0.029, 0.578)
H19: at (1.413, -0.552, -1.060)
H20: at (-1.484, -2.994, 1.925)
H21: at (-0.291, -0.371, 3.572)

C[S@](=O)[C@H](N)Cc1ccc(C(F)(F)F)cc1:

0.542 eV higher:
C1: at (-1.003, 3.592, -1.713)
S2: at (-0.195, 2.001, -1.501)
O3: at (0.096, 1.504, -2.873)
C4: at (-1.689, 1.095, -0.896)
N5: at (-2.002, 1.408, 0.472)
C6: at (-1.447, -0.400, -1.099)
C7: at (-0.316, -0.901, -0.364)
C8: at (0.975, -0.969, -0.697)
C9: at (1.999, -1.449, 0.108)
C10: at (1.711, -1.917, 1.386)
C11: at (2.820, -2.390, 2.276)
F12: at (3.839, -2.906, 1.579)
F13: at (3.325, -1.387, 3.012)
F14: at (2.409, -3.328, 3.136)
C15: at (0.404, -1.909, 1.858)
C16: at (-0.615, -1.428, 1.047)
H17: at (-0.250, 4.274, -2.099)
H18: at (-1.372, 3.962, -0.758)
H19: at (-1.809, 3.477, -2.436)
H20: at (-2.510, 1.410, -1.543)
H21: at (-1.229, 1.198, 1.090)
H22: at (-2.270, 2.373, 0.600)
H23: at (-1.216, -0.564, -2.151)
H24: at (-2.385, -0.905, -0.869)
H25: at (1.194, -0.605, -1.693)
H26: at (3.015, -1.468, -0.257)
H27: at (0.184, -2.289, 2.846)
H28: at (-1.636, -1.432, 1.406)

Relaxed:
C1: at (-1.003, 3.592, -1.713)
S2: at (-0.195, 2.001, -1.501)
O3: at (0.096, 1.504, -2.873)
C4: at (-1.689, 1.095, -0.896)
N5: at (-2.002, 1.408, 0.472)
C6: at (-1.447, -0.400, -1.099)
C7: at (-0.343, -0.949, -0.236)
C8: at (0.975, -0.969, -0.697)
C9: at (1.999, -1.449, 0.108)
C10: at (1.711, -1.917, 1.386)
C11: at (2.820, -2.390, 2.276)
F12: at (3.839, -2.906, 1.579)
F13: at (3.325, -1.387, 3.012)
F14: at (2.409, -3.328, 3.136)
C15: at (0.404, -1.909, 1.858)
C16: at (-0.615, -1.428, 1.047)
H17: at (-0.250, 4.274, -2.099)
H18: at (-1.372, 3.962, -0.758)
H19: at (-1.809, 3.477, -2.436)
H20: at (-2.510, 1.410, -1.543)
H21: at (-1.229, 1.198, 1.090)
H22: at (-2.270, 2.373, 0.600)
H23: at (-1.216, -0.564, -2.151)
H24: at (-2.385, -0.905, -0.869)
H25: at (1.194, -0.605, -1.693)
H26: at (3.015, -1.468, -0.257)
H27: at (0.184, -2.289, 2.846)
H28: at (-1.636, -1.432, 1.406)